# Reaction energies, calculated (isolated molecules, 298.15 K, ±0.02 eV)

reaction: type, heat of reaction (eV)
O=[N+]([O-])CN=CCS + C -> CC=NC[N+](=O)[O-] + CS: exchange of groups with methane, 0.116
O=[N+]([O-])CN=CCS + ClCl -> O=[N+]([O-])C(Cl)N=CCS + Cl: chlorination of a saturated carbon, -1.172
O=[N+]([O-])CN=CCS + C -> C=NC[N+](=O)[O-] + CCS: exchange of groups with methane, 0.386
O=[N+]([O-])CN=CCS + [H][H] -> O=[N+]([O-])CNCCS: hydrogenation of the C=N bond, -1.160
O=[N+]([O-])CN=CCS + ClCl -> O=[N+]([O-])CN=CC(S)Cl + Cl: chlorination of a saturated carbon, -1.097
O=[N+]([O-])CN=CCS + 3 [H][H] -> NCN=CCS + 2 O: reduction of the nitro group with hydrogen, -4.688
OCC=NCC1CC1 + ClCl -> OCC=NC(Cl)C1CC1 + Cl: chlorination of a saturated carbon, -1.407
OCC=NCC1CC1 + C -> C=NCC1CC1 + CCO: exchange of groups with methane, 0.428
OCC=NCC1CC1 + ClCl -> OCC=NCC1(Cl)CC1 + Cl: chlorination of a saturated carbon, -1.298
OCC=NCC1CC1 + [H][H] -> CC(C)CN=CCO: opening of the three-membered ring with hydrogen, -1.665
OCC=NCC1CC1 + [H][H] -> OCCNCC1CC1: hydrogenation of the C=N bond, -0.880
OCC=NCC1CC1 + C -> CC1CC1 + CN=CCO: exchange of groups with methane, 0.190
OCC=NCC1CC1 + [H][H] -> CCCCN=CCO: opening of the three-membered ring with hydrogen, -1.563
OCC=NCC1CC1 -> O=CC=NCC1CC1 + [H][H]: loss of hydrogen from the alcohol, 0.870